Conformers (calculated, isolated molecules, atoms numbered as in the SMILES, hydrogens last, from a machine-learned potential, ±0.4 kJ/mol):

C=C[C@@H](CF)OC(=O)CC(F)(F)F

conformer: shape, ΔE (kJ/mol)
- 1: C1-C2-C3-C4 -108°; C2-C3-C4-F5 -171°; C2-C3-O6-C7 91°; C3-O6-C7-O8 0°; O6-C7-C9-C10 76°, 0.00
- 2: C1-C2-C3-C4 126°; C2-C3-C4-F5 -176°; C2-C3-O6-C7 87°; C3-O6-C7-O8 1°; O6-C7-C9-C10 176°, 1.50
- 3: C1-C2-C3-C4 119°; C2-C3-C4-F5 54°; C2-C3-O6-C7 156°; C3-O6-C7-O8 0°; O6-C7-C9-C10 177°, 2.45
- 4: C1-C2-C3-C4 117°; C2-C3-C4-F5 55°; C2-C3-O6-C7 157°; C3-O6-C7-O8 2°; O6-C7-C9-C10 87°, 3.44
- 5: C1-C2-C3-C4 118°; C2-C3-C4-F5 52°; C2-C3-O6-C7 156°; C3-O6-C7-O8 -1°; O6-C7-C9-C10 -94°, 3.82

C=C[C@@H](CF)OC(=O)CC(F)F

- 1: C1-C2-C3-C4 127°; C2-C3-C4-F5 -174°; C2-C3-O6-C7 88°; C3-O6-C7-O8 1°; O6-C7-C9-C10 -151°, 0.00
- 2: C1-C2-C3-C4 117°; C2-C3-C4-F5 53°; C2-C3-O6-C7 156°; C3-O6-C7-O8 1°; O6-C7-C9-C10 -154°, 0.41
- 3: C1-C2-C3-C4 118°; C2-C3-C4-F5 53°; C2-C3-O6-C7 154°; C3-O6-C7-O8 -2°; O6-C7-C9-C10 -56°, 2.03
- 4: C1-C2-C3-C4 -122°; C2-C3-C4-F5 -62°; C2-C3-O6-C7 152°; C3-O6-C7-O8 1°; O6-C7-C9-C10 145°, 3.42
- 5: C1-C2-C3-C4 118°; C2-C3-C4-F5 -65°; C2-C3-O6-C7 153°; C3-O6-C7-O8 2°; O6-C7-C9-C10 155°, 4.35

C=C[C@@H](CF)OC(=O)CCCl

- 1: C1-C2-C3-C4 128°; C2-C3-C4-F5 -175°; C2-C3-O6-C7 89°; C3-O6-C7-O8 2°; O6-C7-C9-C10 -176°, 0.00
- 2: C1-C2-C3-C4 127°; C2-C3-C4-F5 -176°; C2-C3-O6-C7 87°; C3-O6-C7-O8 0°; O6-C7-C9-C10 143°, 0.27
- 3: C1-C2-C3-C4 118°; C2-C3-C4-F5 55°; C2-C3-O6-C7 159°; C3-O6-C7-O8 0°; O6-C7-C9-C10 149°, 1.37
- 4: C1-C2-C3-C4 118°; C2-C3-C4-F5 52°; C2-C3-O6-C7 154°; C3-O6-C7-O8 -4°; O6-C7-C9-C10 -52°, 2.55
- 5: C1-C2-C3-C4 -124°; C2-C3-C4-F5 57°; C2-C3-O6-C7 156°; C3-O6-C7-O8 1°; O6-C7-C9-C10 -176°, 3.46

C=C[C@@H](CF)OC(=O)CF

- 1: C1-C2-C3-C4 -109°; C2-C3-C4-F5 -169°; C2-C3-O6-C7 94°; C3-O6-C7-O8 1°; O6-C7-C9-F10 13°, 0.00
- 2: C1-C2-C3-C4 -113°; C2-C3-C4-F5 -171°; C2-C3-O6-C7 92°; C3-O6-C7-O8 -2°; O6-C7-C9-F10 177°, 0.06
- 3: C1-C2-C3-C4 117°; C2-C3-C4-F5 54°; C2-C3-O6-C7 157°; C3-O6-C7-O8 1°; O6-C7-C9-F10 -178°, 0.10
- 4: C1-C2-C3-C4 115°; C2-C3-C4-F5 53°; C2-C3-O6-C7 157°; C3-O6-C7-O8 1°; O6-C7-C9-F10 4°, 2.08
- 5: C1-C2-C3-C4 5°; C2-C3-C4-F5 60°; C2-C3-O6-C7 153°; C3-O6-C7-O8 -1°; O6-C7-C9-F10 -180°, 4.98